**Conformers (calculated, gas phase, atoms numbered as in the SMILES, hydrogens last, ±0.4 kJ/mol)**

CC#CN(OC)C(=O)O

| conformer | shape | relative energy (kJ/mol) |
| --- | --- | --- |
| 1 | C3-N4-O5-C6 104°; C3-N4-C7-O8 175°; N4-C7-O9-H16 -178° | 0.00 |
| 2 | C3-N4-O5-C6 94°; C3-N4-C7-O8 -6°; N4-C7-O9-H16 179° | 1.00 |
| 3 | C3-N4-O5-C6 -87°; C3-N4-C7-O8 24°; N4-C7-O9-H16 9°; hydrogen bond O9-H···O5 1.91 Å | 1.95 |
| 4 | C3-N4-O5-C6 -87°; C3-N4-C7-O8 24°; N4-C7-O9-H16 9°; hydrogen bond O9-H···O5 1.91 Å | 1.98 |
| 5 | C3-N4-O5-C6 113°; C3-N4-C7-O8 170°; N4-C7-O9-H16 6° | 7.74 |

CC(=O)CN(C(=O)O)C1CCC1

| conformer | shape | relative energy (kJ/mol) |
| --- | --- | --- |
| 1 | C1-C2-C4-N5 -31°; C2-C4-N5-C6 96°; C4-N5-C6-O7 -3°; N5-C6-O8-H18 179°; C4-N5-C9-C10 -65° | 0.00 |
| 2 | C1-C2-C4-N5 169°; C2-C4-N5-C6 -74°; C4-N5-C6-O7 -14°; N5-C6-O8-H18 179°; C4-N5-C9-C10 42° | 2.04 |
| 3 | C1-C2-C4-N5 171°; C2-C4-N5-C6 -71°; C4-N5-C6-O7 173°; N5-C6-O8-H18 -180°; C4-N5-C9-C10 -45° | 2.11 |
| 4 | C1-C2-C4-N5 -168°; C2-C4-N5-C6 84°; C4-N5-C6-O7 2°; N5-C6-O8-H18 180°; C4-N5-C9-C10 1° | 2.52 |
| 5 | C1-C2-C4-N5 -31°; C2-C4-N5-C6 99°; C4-N5-C6-O7 -9°; N5-C6-O8-H18 179°; C4-N5-C9-C10 25° | 5.39 |

CC(=O)CN(C(=O)O)N(C)C

| conformer | shape | relative energy (kJ/mol) |
| --- | --- | --- |
| 1 | C1-C2-C4-N5 -144°; C2-C4-N5-C6 59°; C4-N5-C6-O7 8°; N5-C6-O8-H17 3°; C4-N5-N9-C10 57° | 0.00 |
| 2 | C1-C2-C4-N5 -43°; C2-C4-N5-C6 95°; C4-N5-C6-O7 -4°; N5-C6-O8-H17 0°; C4-N5-N9-C10 62° | 2.13 |
| 3 | C1-C2-C4-N5 -178°; C2-C4-N5-C6 75°; C4-N5-C6-O7 -174°; N5-C6-O8-H17 -180°; C4-N5-N9-C10 110° | 4.41 |
| 4 | C1-C2-C4-N5 -173°; C2-C4-N5-C6 -82°; C4-N5-C6-O7 175°; N5-C6-O8-H17 -179°; C4-N5-N9-C10 -112° | 4.54 |